**Proton affinities (calculated, gas phase, 298.15 K, ±0.6 kcal/mol)**

CC(=O)Oc1ccnc([N+](=O)[O-])n1:

ion formed	atom	proton affinity (kcal/mol)
CC(=O)Oc1cc[nH+]c([N+](=O)[O-])n1	N	206.4
CC(=O)Oc1ccnc([N+](=O)[O-])[nH+]1	N	205.7
CC(=[OH+])Oc1ccnc([N+](=O)[O-])n1	O	196.6

O=Cc1cccc(-c2ccccc2)n1:

ion formed	atom	proton affinity (kcal/mol)
O=Cc1cccc(-c2ccccc2)[nH+]1	N	225.0
[OH+]=Cc1cccc(-c2ccccc2)n1	O	205.0

NC(=O)CNC(=O)C(CS)C(F)(F)F:

ion formed	atom	proton affinity (kcal/mol)
NC(=O)CNC(=[OH+])C(CS)C(F)(F)F	O	213.6
NC(=[OH+])CNC(=O)C(CS)C(F)(F)F	O	212.7

S=C(NCCl)NC1CCC1:

ion formed	atom	proton affinity (kcal/mol)
[SH+]=C(NCCl)NC1CCC1	S	219.9

CCC(CN)C(=O)NCC(C)=O:

ion formed	atom	proton affinity (kcal/mol)
CCC(C[NH3+])C(=O)NCC(C)=O	N	234.2
CCC(CN)C(=[OH+])NCC(C)=O	O	233.8

CC(C)c1nc(S)co1:

ion formed	atom	proton affinity (kcal/mol)
CC(C)c1[nH+]c(S)co1	N	218.7
CC(C)c1nc([SH2+])co1	S	187.2